Calculated electron affinities of radicals (gas phase, 298.15 K, machine-learned potential, ±0.6 kcal/mol)

radical                           anion                              electron affinity (kcal/mol)
N#Cc1cnnc([N]S(=O)(=O)c2nnns2)c1  N#Cc1cnnc([N-]S(=O)(=O)c2nnns2)c1  110.8
N#Cc1cnncc1B([O])O                N#Cc1cnncc1B([O-])O                95.7